Computed positions (Å), a relaxed molecule. Atoms in the order of the SMILES, hydrogens last

**CC#C[C@@H]1C(=O)OC[C@H]1C#N**

18
CC#C[C@@H]1C(=O)OC[C@H]1C#N
C -3.53 -0.85 -0.20
C -2.16 -0.41 0.06
C -1.04 -0.03 0.28
C 0.32 0.41 0.51
C 0.59 1.86 0.08
O -0.15 2.79 0.14
O 1.86 1.94 -0.39
C 2.53 0.68 -0.31
C 1.40 -0.35 -0.27
C 1.81 -1.61 0.34
N 2.15 -2.60 0.83
H -3.54 -1.66 -0.93
H -4.12 -0.03 -0.60
H -4.00 -1.20 0.71
H 0.55 0.36 1.58
H 3.18 0.58 -1.17
H 3.12 0.65 0.61
H 1.04 -0.54 -1.28